Enthalpies of isomers, calculated (gas phase, 298.15 K)

C15H19N (±0.3 kcal/mol):

isomer: enthalpy above the lowest of these (kcal/mol)
Cc1ccc([C@@H]2CC[C@@H](CC#N)CC2)cc1: 0.0
Cc1ccc([C@@H]2CC[C@H](CC#N)CC2)cc1: 1.6

C8H16S (±0.19 kcal/mol):

CS/C=C\CC(C)(C)C: 0.0
CS/C=C/CC(C)(C)C: 0.8

C9H8F2S (±0.5 kcal/mol):

FC(F)C(=S)Cc1ccccc1: 0.0
FC(F)/C=C/C=C/c1cccs1: 8.0

C7H13BN3O2PS (±0.2 kcal/mol):

C[P@](CB(O)O)[C@@H](N)c1cc(S)cnn1: 0.0
C[P@](CB(O)O)[C@H](N)c1cc(S)cnn1: 0.6